## Electron affinities of radicals, calculated (isolated molecules, 298.15 K, ±3 kJ/mol)

radical: anion, electron affinity (kJ/mol)
COC1=CC=C[N]1: COc1ccc[n-]1, 166.4
CC(=O)[CH]OC(=O)NCc1ccccc1: CC(=O)[CH-]OC(=O)NCc1ccccc1, 193.8
[CH2]C(=O)COC(=O)NCc1ccccc1: [CH2-]C(=O)COC(=O)NCc1ccccc1, 209.8
COC(=O)CC(=O)[CH]Cc1ccccc1: COC(=O)CC(=O)[CH-]Cc1ccccc1, 214.2
COC(=O)[CH]C(=O)CCc1ccccc1: COC(=O)[CH-]C(=O)CCc1ccccc1, 288.3
CC(=O)COC(=O)[N]Cc1ccccc1: CC(=O)COC(=O)[N-]Cc1ccccc1, 306.6